Conformers, calculated (gas phase, atoms numbered as in the SMILES, hydrogens last, ±0.4 kJ/mol):

COc1csc(N)n1

conformer: shape | relative energy (kJ/mol)
1: C1-O2-C3-C4 1°; S5-C6-N7-H13 33° | 0.0
2: C1-O2-C3-C4 178°; S5-C6-N7-H13 31° | 0.8

O=S(=O)(CC1CC1)NCCO

1: O1-S2-C4-C5 -179°; S2-C4-C5-C6 86°; O1-S2-N8-C9 45°; S2-N8-C9-C10 -176°; N8-C9-C10-O11 -62° | 0.0
2: O1-S2-C4-C5 62°; S2-C4-C5-C6 -77°; O1-S2-N8-C9 -9°; S2-N8-C9-C10 85°; N8-C9-C10-O11 59° | 1.1
3: O1-S2-C4-C5 178°; S2-C4-C5-C6 -157°; O1-S2-N8-C9 148°; S2-N8-C9-C10 -83°; N8-C9-C10-O11 82°; hydrogen bond O11-H···O3 1.93 Å | 1.8
4: O1-S2-C4-C5 63°; S2-C4-C5-C6 -144°; O1-S2-N8-C9 -179°; S2-N8-C9-C10 -177°; N8-C9-C10-O11 -61° | 3.5
5: O1-S2-C4-C5 -65°; S2-C4-C5-C6 84°; O1-S2-N8-C9 -62°; S2-N8-C9-C10 61°; N8-C9-C10-O11 -80°; hydrogen bond O11-H···O1 1.91 Å | 4.4

O=C(CO)c1ccco1

1: O1-C2-C3-O4 0°; C2-C3-O4-H12 0°; O1-C2-C5-C6 0°; hydrogen bond O4-H···O1 2.01 Å | 0.0
2: O1-C2-C3-O4 0°; C2-C3-O4-H12 1°; O1-C2-C5-C6 -179°; hydrogen bond O4-H···O1 2.00 Å | 5.5
3: O1-C2-C3-O4 129°; C2-C3-O4-H12 69°; O1-C2-C5-C6 -4° | 17.8
4: O1-C2-C3-O4 -145°; C2-C3-O4-H12 67°; O1-C2-C5-C6 -176° | 21.3
5: O1-C2-C3-O4 0°; C2-C3-O4-H12 179°; O1-C2-C5-C6 0° | 25.2

CC(=O)CN(CN[C@@H]1CS[C@H](C(F)(F)F)C1)c1ccccc1

1: C1-C2-C4-N5 68°; C2-C4-N5-C6 54°; C4-N5-C6-N7 50°; N5-C6-N7-C8 55°; C6-N7-C8-C9 -178° | 0.0
2: C1-C2-C4-N5 34°; C2-C4-N5-C6 -151°; C4-N5-C6-N7 -55°; N5-C6-N7-C8 -56°; C6-N7-C8-C9 -70° | 0.1
3: C1-C2-C4-N5 -169°; C2-C4-N5-C6 -106°; C4-N5-C6-N7 128°; N5-C6-N7-C8 -52°; C6-N7-C8-C9 -147° | 0.3
4: C1-C2-C4-N5 -30°; C2-C4-N5-C6 127°; C4-N5-C6-N7 99°; N5-C6-N7-C8 -55°; C6-N7-C8-C9 -153° | 0.4
5: C1-C2-C4-N5 -173°; C2-C4-N5-C6 56°; C4-N5-C6-N7 103°; N5-C6-N7-C8 -54°; C6-N7-C8-C9 -71° | 9.3

NC[C@@H]1CC(=O)N(Br)C1

1: H10-N1-C2-C3 74°; N1-C2-C3-C4 179° | 0.0
2: H10-N1-C2-C3 -174°; N1-C2-C3-C4 176° | 0.4
3: H10-N1-C2-C3 168°; N1-C2-C3-C4 -64° | 2.0
4: H10-N1-C2-C3 69°; N1-C2-C3-C4 -66° | 3.2
5: H10-N1-C2-C3 -80°; N1-C2-C3-C4 57° | 3.3

COCCCN=[N+]=[N-]

1: C1-O2-C3-C4 -174°; O2-C3-C4-C5 54°; C3-C4-C5-N6 59°; C4-C5-N6-N7 -90° | 0.0
2: C1-O2-C3-C4 -177°; O2-C3-C4-C5 61°; C3-C4-C5-N6 64°; C4-C5-N6-N7 -174° | 2.8
3: C1-O2-C3-C4 -179°; O2-C3-C4-C5 -60°; C3-C4-C5-N6 -179°; C4-C5-N6-N7 66° | 5.4
4: C1-O2-C3-C4 180°; O2-C3-C4-C5 63°; C3-C4-C5-N6 178°; C4-C5-N6-N7 71° | 5.6
5: C1-O2-C3-C4 179°; O2-C3-C4-C5 60°; C3-C4-C5-N6 176°; C4-C5-N6-N7 174° | 6.0